Computed geometry (isolated molecules, Å, at the energy minimum)

**C=CO[C@@H](/C=C/C(=O)O)c1ccco1, C10H10O4**

24
C=CO[C@@H](/C=C/C(=O)O)c1ccco1 C10H10O4
C -0.96 0.31 -1.12
H -0.64 -1.13 1.99
C 3.14 -0.21 0.01
O 0.76 1.77 1.40
H -4.14 -1.44 -3.37
O 0.97 -1.00 -0.73
C -2.86 -0.53 -2.37
H 2.63 -2.12 -0.72
C 0.40 0.27 -0.48
H 0.88 2.73 3.23
O -3.56 0.45 -2.27
C -1.51 -0.70 -1.80
H -1.52 1.23 -0.99
H 4.17 -0.49 0.14
C 2.30 -1.12 -0.47
H -1.00 -1.63 -1.96
C 0.56 1.82 2.75
H 2.84 0.79 0.30
C 0.29 0.56 0.99
C -0.02 0.68 3.19
C -0.21 -0.14 2.03
H -0.29 0.46 4.20
H 1.02 1.06 -0.92
O -3.25 -1.63 -3.04

Rotational constants (GHz): 1.082, 0.390, 0.317

**C=CO[C@@H](/C=C\C(=O)O)c1ccco1, C10H10O4**

24
C=CO[C@@H](/C=C\C(=O)O)c1ccco1 C10H10O4
C -0.11 -0.15 1.84
H -1.47 0.52 3.29
H 0.54 2.98 -2.61
O -2.60 -0.11 0.26
O 1.37 -1.48 0.65
H 0.34 -1.74 -1.92
H -4.38 0.44 1.54
C -1.33 0.19 2.27
C 0.58 0.55 -0.41
H -0.99 0.80 -1.88
C 1.72 -2.28 -0.39
C -0.06 1.14 -1.45
H 1.56 -3.07 -2.29
H -0.57 -1.16 0.00
C -2.54 0.16 1.43
O -3.63 0.48 2.15
H 2.64 2.92 -0.87
O 1.71 1.24 -0.10
C 0.25 -0.62 0.46
H 0.73 -0.09 2.52
C 1.79 2.28 -0.97
C 0.73 2.27 -1.82
H 2.56 -2.90 -0.11
C 1.16 -2.36 -1.60

Rotational constants (GHz): 0.907, 0.520, 0.417